## Heats of reaction (computed, isolated molecules, 298.15 K, ±0.7 kcal/mol)

| reaction | heat of reaction (kcal/mol) |
| --- | --- |
| CC(=N)c1ccc(C)cc1 + [H][H] (hydrogen) -> Cc1ccc(C(C)N)cc1 | -18.6 |
| CC(=N)c1ccc([N+](=O)[O-])cc1 + ClCl (chlorine) -> CC(=N)c1ccc([N+](=O)[O-])c(Cl)c1 + Cl (hydrogen chloride) | -22.2 |